Calculated reaction enthalpies from bond strengths (gas phase, 298.15 K, bond dissociation enthalpies in kcal/mol, from a machine-learned potential, ±0.5 kcal/mol)

CC(C)C=[N+]=[N-] + OO → O + CC(C)(O)C=[N+]=[N-]: ΔH -68.2 kcal/mol
  broken: H-C in CC(C)C=[N+]=[N-] 70.9, O-O in OO 50.1
  formed: H-O in O 118.6, C-O in CC(C)(O)C=[N+]=[N-] 70.6